Bonds broken and formed, computed (gas phase, 298.15 K, bond dissociation enthalpies in kJ/mol, ±2 kJ/mol)

CCCC#CCOC + water (O) → COCC#CCO + ethane (CC); broken C-C in CCCC#CCOC 327.1, O-H in water (O) 496.4; formed C-O in COCC#CCO 338.2, C-H in ethane (CC) 422.8; ΔH 823.5 - 761.0 = 62.5 kJ/mol

COC(=O)C#CCCO + hydrogen sulfide (S) → OCCS + methoxycarbonylacetylene (C#CC(=O)OC); broken C-C in COC(=O)C#CCCO 535.4, S-H in hydrogen sulfide (S) 380.5; formed C-S in OCCS 320.0, C-H in methoxycarbonylacetylene (C#CC(=O)OC) 559.6; ΔH 915.9 - 879.6 = 36.3 kJ/mol